Electron affinities of radicals, calculated (isolated molecules, 298.15 K, ±1.9 kJ/mol)

radical: anion | electron affinity (kJ/mol)
CSCN[CH]C(N)=O: CSCN[CH-]C(N)=O | 130.0
CSCN[CH]C(C)=O: CSCN[CH-]C(C)=O | 136.3
[CH2]C(=O)CNCSC: [CH2-]C(=O)CNCSC | 212.6
CSCNCC([NH])=O: CSCNCC([NH-])=O | 312.9